## Calculated enthalpies of homolysis (gas phase, 298.15 K, machine-learned potential, ±0.5 kcal/mol)

### CC(=O)CC1CCN=N1

bond: radicals formed | enthalpy of homolysis (kcal/mol)
C-C: [CH3] + O=[C]CC1CCN=N1 | 85.4
C-C: C[C]=O + [CH2]C1CCN=N1 | 84.5
C-C: [CH2]C(C)=O + [CH]1CCN=N1 | 71.4
C-H: [CH2]C(=O)CC1CCN=N1 + [H] | 96.4
C-H: CC(=O)[CH]C1CCN=N1 + [H] | 93.5
C-H: CC(=O)C[C]1CCN=N1 + [H] | 83.6
C-H: CC(=O)CC1[CH]CN=N1 + [H] | 98.7
C-H: CC(=O)CC1C[CH]N=N1 + [H] | 85.8

### COCC(N)(C#N)CS(C)(=O)=O

C-O: [CH3] + CS(=O)(=O)CC(N)(C#N)C[O] | 84.9
C-O: C[O] + [CH2]C(N)(C#N)CS(C)(=O)=O | 87.9
C-C: [CH2]OC + CS(=O)(=O)C[C](N)C#N | 67.8
C-N: COC[C](C#N)CS(C)(=O)=O + [NH2] | 79.6
C-C: COC[C](N)CS(C)(=O)=O + [C]#N | 106.6
C-C: COC[C](N)C#N + [CH2]S(C)(=O)=O | 75.9
C-S: [CH2]C(N)(C#N)COC + C[S](=O)=O | 72.3
C-S: COCC(N)(C#N)C[S](=O)=O + [CH3] | 73.6
C-H: [CH2]OCC(N)(C#N)CS(C)(=O)=O + [H] | 100.9
C-H: CO[CH]C(N)(C#N)CS(C)(=O)=O + [H] | 96.7
N-H: COCC([NH])(C#N)CS(C)(=O)=O + [H] | 104.3
C-H: COCC(N)(C#N)[CH]S(C)(=O)=O + [H] | 103.5
C-H: [CH2]S(=O)(=O)CC(N)(C#N)COC + [H] | 104.9

### C#Cc1coc(S)n1

C-C: [C]#C + Sc1n[c]co1 | 144.9
C-S: C#Cc1co[c]n1 + [SH] | 94.0
C-H: [C]#Cc1coc(S)n1 + [H] | 130.4
C-H: C#Cc1[c]oc(S)n1 + [H] | 122.5
S-H: C#Cc1coc([S])n1 + [H] | 80.6

### O=C1CCC(C(F)(F)F)CC1S

C-C: O=C1CC[CH]CC1S + F[C](F)F | 99.6
C-F: O=C1CCC([C](F)F)CC1S + [F] | 127.8
C-S: O=C1[CH]CC(C(F)(F)F)CC1 + [SH] | 65.6
C-H: O=C1[CH]CC(C(F)(F)F)CC1S + [H] | 91.5
C-H: O=C1C[CH]C(C(F)(F)F)CC1S + [H] | 99.6
C-H: O=C1CC[C](C(F)(F)F)CC1S + [H] | 100.2
C-H: O=C1CCC(C(F)(F)F)[CH]C1S + [H] | 98.8
C-H: O=C1CCC(C(F)(F)F)C[C]1S + [H] | 79.5
S-H: O=C1CCC(C(F)(F)F)CC1[S] + [H] | 87.7

### CC(C)C(C=O)NC(=O)c1ccccc1

C-C: [CH3] + C[CH]C(C=O)NC(=O)c1ccccc1 | 88.7
C-C: C[CH]C + O=C[CH]NC(=O)c1ccccc1 | 68.6
C-C: CC(C)[CH]NC(=O)c1ccccc1 + [CH]=O | 78.2
C-N: CC(C)[CH]C=O + [NH]C(=O)c1ccccc1 | 87.1
C-N: CC(C)C([NH])C=O + O=[C]c1ccccc1 | 97.8
C-C: CC(C)C(C=O)N[C]=O + [c]1ccccc1 | 102.2
C-H: [CH2]C(C)C(C=O)NC(=O)c1ccccc1 + [H] | 101.1
C-H: C[C](C)C(C=O)NC(=O)c1ccccc1 + [H] | 96.0
C-H: CC(C)[C](C=O)NC(=O)c1ccccc1 + [H] | 80.8
C-H: CC(C)C([C]=O)NC(=O)c1ccccc1 + [H] | 91.0
N-H: CC(C)C(C=O)[N]C(=O)c1ccccc1 + [H] | 108.2
C-H: CC(C)C(C=O)NC(=O)c1[c]cccc1 + [H] | 111.2
C-H: CC(C)C(C=O)NC(=O)c1c[c]ccc1 + [H] | 112.9
C-H: CC(C)C(C=O)NC(=O)c1cc[c]cc1 + [H] | 112.9

### CCCC(O)CBr

C-C: [CH3] + [CH2]CC(O)CBr | 89.8
C-C: [CH2]C + [CH2]C(O)CBr | 89.7
C-C: [CH2]CC + O[CH]CBr | 83.7
C-O: CCC[CH]CBr + [OH] | 93.5
C-C: CCC[CH]O + [CH2]Br | 88.5
C-Br: [CH2]C(O)CCC + [Br] | 73.0
C-H: [CH2]CCC(O)CBr + [H] | 101.4
C-H: C[CH]CC(O)CBr + [H] | 99.1
C-H: CC[CH]C(O)CBr + [H] | 100.4
C-H: CCC[C](O)CBr + [H] | 90.0
O-H: CCCC([O])CBr + [H] | 107.8
C-H: CCCC(O)[CH]Br + [H] | 101.2

### COCC(=O)c1cccc([N+](=O)[O-])c1

C-O: [CH3] + [O]CC(=O)c1cccc([N+](=O)[O-])c1 | 84.3
C-O: C[O] + [CH2]C(=O)c1cccc([N+](=O)[O-])c1 | 77.2
C-C: [CH2]OC + O=[C]c1cccc([N+](=O)[O-])c1 | 79.5
C-C: COC[C]=O + O=[N+]([O-])c1c[c]ccc1 | 96.9
C-H: [CH2]OCC(=O)c1cccc([N+](=O)[O-])c1 + [H] | 97.1
C-H: CO[CH]C(=O)c1cccc([N+](=O)[O-])c1 + [H] | 83.5
C-H: COCC(=O)c1[c]ccc([N+](=O)[O-])c1 + [H] | 113.1
C-H: COCC(=O)c1c[c]cc([N+](=O)[O-])c1 + [H] | 113.6
C-H: COCC(=O)c1cc[c]c([N+](=O)[O-])c1 + [H] | 115.6
C-H: COCC(=O)c1[c]c([N+](=O)[O-])ccc1 + [H] | 114.6
C-N: COCC(=O)c1c[c]ccc1 + O=[N+][O-] | 72.7